Bonds broken and formed (calculated, gas phase, 298.15 K, bond dissociation enthalpies in kcal/mol, machine-learned potential, ±0.5 kcal/mol):

O=C(O)CCC(F)Cl + hydrogen ([H][H]) → O=C(O)CCCCl + hydrogen fluoride (F)
Broken: C-F in O=C(O)CCC(F)Cl 112.2, H-H in hydrogen ([H][H]) 104.1
Formed: C-H in O=C(O)CCCCl 98.0, F-H in hydrogen fluoride (F) 136.3
ΔH = 216.3 - 234.3 = -18.0 kcal/mol

CC(C)CC(=O)OCCO + hydrogen ([H][H]) → ethylene glycol (OCCO) + CC(C)CC=O
Broken: O-C in CC(C)CC(=O)OCCO 100.1, H-H in hydrogen ([H][H]) 104.1
Formed: O-H in ethylene glycol (OCCO) 105.5, C-H in CC(C)CC=O 89.0
ΔH = 204.2 - 194.5 = 9.7 kcal/mol